# Geometry and vibrations of Nc1nc(Br)sc1[C@H](O)S(N)(=O)=O, C4H6BrN3O3S2 (computed, isolated molecules, Å, at the energy minimum)

19
C4H6BrN3O3S2
O -2.4747 -0.3230 2.1310
O -2.3164 0.4489 -0.2419
C 2.5065 -0.4451 -1.4520
C 0.7728 0.1929 0.0750
H -1.2802 -2.4373 1.1161
H -0.9795 1.7950 -1.2240
N 1.8234 0.5234 -1.9695
C 0.8183 0.8941 -1.1046
S 2.0250 -0.9975 0.0977
O 0.3609 -0.2394 2.3546
H -0.3483 1.4601 1.3645
Br 3.9641 -1.2329 -2.3112
S -1.8004 -0.2848 0.8713
H 0.1284 2.2271 -2.4123
H -1.1207 -1.9171 -0.4883
H -0.3053 -0.1711 3.0482
N -1.6149 -1.8236 0.3876
C -0.1509 0.3911 1.2153
N -0.0079 1.9391 -1.4575

Vibrational wavenumbers, cm⁻¹: 44, 54, 92, 127, 141, 198, 212, 218, 237, 274, 303, 329, 340, 402, 432, 453, 468, 472, 515, 541, 554, 586, 632, 663, 712, 727, 742, 777, 919, 1000, 1074, 1080, 1113, 1135, 1179, 1241, 1265, 1302, 1386, 1413, 1451, 1464, 1592, 1617, 1662, 3006, 3536, 3541, 3654, 3658, 3781
Zero-point energy: 77.6 kcal/mol
Entropy at 298.15 K (vibrations below 60 cm^-1 counted as 60): 486.9 J/(mol K)
Rotational constants (GHz): 1.177, 0.231, 0.215